Reaction enthalpies from bond strengths (calculated, isolated molecules, 298.15 K, bond dissociation enthalpies in kJ/mol, from a machine-learned potential, ±2 kJ/mol):

CCC=Cc1cccc(C)c1 + hydrogen sulfide, S → Cc1cccc(C=CCS)c1 + methane, C
Broken: C-C in CCC=Cc1cccc(C)c1 295.0, S-H in hydrogen sulfide, S 380.5
Formed: C-S in Cc1cccc(C=CCS)c1 235.1, C-H in methane, C 438.0
ΔH = 675.5 - 673.1 = 2.4 kJ/mol

CCC=Cc1cccc(C=O)c1 + chloromethane, CCl → CCC=Cc1cccc(C(C)=O)c1 + hydrogen chloride, Cl
Broken: C-H in CCC=Cc1cccc(C=O)c1 380.5, C-Cl in chloromethane, CCl 349.7
Formed: C-C in CCC=Cc1cccc(C(C)=O)c1 355.2, H-Cl in hydrogen chloride, Cl 431.1
ΔH = 730.2 - 786.3 = -56.1 kJ/mol